# Computed bonds broken and formed (isolated molecules, 298.15 K, bond dissociation enthalpies in kcal/mol, ±0.6 kcal/mol)

NC(=O)c1cocc1C(F)(F)F + ammonia, N -> NC(F)(F)F + NC(=O)c1ccoc1
Broken: C-C in NC(=O)c1cocc1C(F)(F)F 115.6, N-H in ammonia, N 107.2
Formed: C-N in NC(F)(F)F 104.3, C-H in NC(=O)c1ccoc1 119.4
ΔH = 222.8 - 223.7 = -0.9 kcal/mol